Vibrations, computed (isolated molecules, harmonic)

**COCCC(=O)CO, C5H10O3**

Frequencies (harmonic, cm-1): 35, 65, 104, 147, 201, 233, 291, 296, 401, 408, 468, 547, 661, 819, 861, 939, 1014, 1044, 1083, 1127, 1165, 1174, 1192, 1216, 1258, 1262, 1283, 1313, 1380, 1416, 1459, 1477, 1482, 1492, 1501, 1512, 1531, 1772, 2995, 3003, 3006, 3038, 3040, 3061, 3065, 3121, 3147, 3722
Zero-point energy: 399.7 kJ/mol
Entropy at 298.15 K (vibrations below 60 cm^-1 counted as 60): 399.6 J/(mol K)
Rotational constants (GHz): 3.488, 1.109, 1.002

**N#C[C@@]12[C@@H](C(=O)[C@H]3CCc4ccncc4C3)CCC[C@@H]1[C@@H]2O, C18H20N2O2**

Frequencies (harmonic, cm-1): 26, 34, 44, 59, 106, 116, 131, 141, 150, 168, 192, 205, 211, 230, 263, 266, 304, 321, 363, 400, 409, 426, 449, 456, 486, 499, 526, 561, 582, 586, 607, 627, 665, 730, 741, 756, 776, 802, 824, 842, 854, 867, 879, 906, 916, 922, 941, 952, 990, 994, 997, 1027, 1030, 1065, 1073, 1076, 1098, 1101, 1119, 1125, 1143, 1156, 1167, 1195, 1206, 1209, 1218, 1224, 1253, 1264, 1270, 1277, 1282, 1292, 1296, 1311, 1314, 1332, 1348, 1354, 1365, 1378, 1383, 1385, 1397, 1406, 1420, 1447, 1459, 1480, 1485, 1490, 1494, 1504, 1506, 1528, 1613, 1642, 1771, 2278, 3020, 3024, 3027, 3029, 3033, 3048, 3051, 3055, 3069, 3072, 3080, 3097, 3104, 3113, 3145, 3145, 3166, 3169, 3187, 3836
Zero-point energy: 921.3 kJ/mol
Entropy at 298.15 K (vibrations below 60 cm^-1 counted as 60): 591.3 J/(mol K)
Rotational constants (GHz): 0.588, 0.157, 0.151

**N#C[C@@]12[C@H](C(=O)[C@H]3CCc4ccncc4C3)CCC[C@H]1[C@@H]2O, C18H20N2O2**

Frequencies (harmonic, cm-1): 13, 27, 44, 87, 106, 123, 135, 141, 147, 174, 211, 236, 247, 260, 262, 304, 326, 367, 373, 409, 422, 445, 453, 462, 499, 522, 531, 566, 586, 616, 623, 648, 688, 718, 733, 754, 774, 792, 816, 825, 840, 846, 864, 905, 918, 925, 952, 953, 966, 984, 996, 1026, 1036, 1047, 1055, 1072, 1087, 1097, 1128, 1130, 1157, 1161, 1173, 1184, 1196, 1207, 1214, 1224, 1227, 1248, 1261, 1278, 1283, 1292, 1300, 1306, 1325, 1331, 1334, 1352, 1354, 1369, 1375, 1384, 1397, 1425, 1448, 1462, 1481, 1486, 1491, 1494, 1501, 1504, 1510, 1528, 1615, 1643, 1746, 2265, 3023, 3023, 3024, 3036, 3044, 3052, 3059, 3066, 3075, 3080, 3094, 3101, 3102, 3109, 3124, 3148, 3172, 3176, 3189, 3661
Zero-point energy: 922.2 kJ/mol
Entropy at 298.15 K (vibrations below 60 cm^-1 counted as 60): 580.5 J/(mol K)
Rotational constants (GHz): 0.654, 0.135, 0.132

**C=C(COC)CO/C=C\C(F)(F)F, C8H11F3O2**

Frequencies (harmonic, cm-1): 22, 26, 44, 70, 95, 117, 130, 181, 223, 263, 285, 299, 321, 386, 433, 477, 503, 538, 569, 605, 628, 707, 715, 781, 854, 878, 939, 950, 962, 1002, 1006, 1044, 1052, 1133, 1159, 1172, 1187, 1200, 1231, 1263, 1264, 1280, 1326, 1350, 1387, 1410, 1457, 1469, 1483, 1500, 1502, 1510, 1522, 1714, 1721, 2988, 3001, 3036, 3051, 3061, 3124, 3141, 3148, 3175, 3238, 3250
Zero-point energy: 487.8 kJ/mol
Entropy at 298.15 K (vibrations below 60 cm^-1 counted as 60): 494.5 J/(mol K)
Rotational constants (GHz): 1.209, 0.466, 0.403

**C1CSCC[C@@H]2SCN[C@H]2C1, C8H15NS2**

Frequencies (harmonic, cm-1): 64, 99, 148, 169, 204, 224, 264, 314, 346, 361, 414, 440, 487, 529, 568, 633, 689, 699, 735, 805, 841, 854, 867, 879, 908, 954, 992, 1002, 1060, 1069, 1085, 1111, 1136, 1156, 1174, 1184, 1200, 1228, 1253, 1271, 1282, 1295, 1322, 1328, 1342, 1359, 1385, 1396, 1406, 1416, 1461, 1480, 1481, 1484, 1489, 1500, 1506, 3004, 3016, 3024, 3036, 3054, 3055, 3070, 3072, 3077, 3080, 3082, 3106, 3106, 3149, 3478
Zero-point energy: 596.7 kJ/mol
Entropy at 298.15 K (vibrations below 60 cm^-1 counted as 60): 426.1 J/(mol K)
Rotational constants (GHz): 1.290, 0.677, 0.533

**NCN(C(=O)Nc1nnon1)[C@@]1([N+](=O)[O-])CNC[C@@H]1Cl, C7H11ClN8O4**

Frequencies (harmonic, cm-1): 30, 46, 54, 68, 86, 101, 119, 140, 152, 161, 188, 225, 241, 272, 295, 322, 346, 357, 369, 382, 426, 440, 452, 478, 524, 617, 631, 645, 669, 712, 723, 735, 748, 778, 794, 837, 857, 867, 890, 908, 942, 982, 997, 1031, 1046, 1049, 1055, 1076, 1096, 1098, 1139, 1151, 1208, 1217, 1224, 1245, 1278, 1284, 1306, 1322, 1342, 1355, 1379, 1398, 1419, 1452, 1465, 1487, 1503, 1520, 1527, 1543, 1619, 1645, 1652, 1785, 3042, 3072, 3095, 3105, 3118, 3133, 3146, 3363, 3500, 3572, 3593
Zero-point energy: 599.7 kJ/mol
Entropy at 298.15 K (vibrations below 60 cm^-1 counted as 60): 571.8 J/(mol K)
Rotational constants (GHz): 0.698, 0.188, 0.171